# Computed isomers (gas phase, 298.15 K, from a machine-learned potential, ±1.1 kJ/mol)

## C14H20ClN5O

| isomer | relative enthalpy (kJ/mol) |
| --- | --- |
| Cc1cncc(Cl)c1/N=N/[C@H]1[C@H]2NCC[C@@H]2CNC[C@H]1O | 12.9 |
| Cc1cncc(Cl)c1/N=N/[C@H]1[C@@H]2NCC[C@H]2CNC[C@@H]1O | 7.5 |
| Cc1cncc(Cl)c1/N=N/[C@H]1[C@H]2NCC[C@@H]2CNC[C@@H]1O | 3.6 |
| Cc1cncc(Cl)c1/N=N/[C@H]1[C@H]2NCC[C@H]2CNC[C@H]1O | 0.0 |

## C12H20FNOS

| isomer | relative enthalpy (kJ/mol) |
| --- | --- |
| CC(=O)[C@]12CCSCC[C@@H](F)[C@H]1CCCN2 | 26.1 |
| CC(=O)[C@]12CCSCC[C@H](F)[C@@H]1CCCN2 | 14.3 |
| CC(=O)[C@]12CCSCC[C@H](F)[C@H]1CCCN2 | 13.6 |
| CC(=O)[C@]12CCSCC[C@@H](F)[C@@H]1CCCN2 | 0.0 |

## C8H17NO2S

| isomer | relative enthalpy (kJ/mol) |
| --- | --- |
| CN(C)[C@H]1CC[C@@H](S(C)(=O)=O)C1 | 1.4 |
| CN(C)[C@H]1CC[C@H](S(C)(=O)=O)C1 | 0.0 |